Bond dissociation enthalpies (calculated, isolated molecules, 298.15 K, ±0.02 eV)

C#Cc1ccnc(C=C)n1

bond	radicals formed	bond dissociation enthalpy (eV)
C-H	[C]#Cc1ccnc(C=C)n1 + [H] (hydrogen atom)	5.802
C-C	[C]#C + C=Cc1n[c]ccn1	5.704
C-H	C#Cc1[c]cnc(C=C)n1 + [H] (hydrogen atom)	5.007
C-C	C#Cc1ccn[c]n1 + [CH]=C (vinyl radical)	4.993
C-H	C#Cc1ccnc([C]=C)n1 + [H] (hydrogen atom)	4.883
C-H	[CH]=Cc1nccc(C#C)n1 + [H] (hydrogen atom)	4.879
C-H	C#Cc1c[c]nc(C=C)n1 + [H] (hydrogen atom)	4.621

C=CC1CCCC(O)N1

bond	radicals formed	bond dissociation enthalpy (eV)
C-H	[CH]=CC1CCCC(O)N1 + [H] (hydrogen atom)	4.821
C-H	C=[C]C1CCCC(O)N1 + [H] (hydrogen atom)	4.735
O-H	C=CC1CCCC([O])N1 + [H] (hydrogen atom)	4.591
C-H	C=CC1[CH]CCC(O)N1 + [H] (hydrogen atom)	4.386
C-H	C=CC1CC[CH]C(O)N1 + [H] (hydrogen atom)	4.375
C-H	C=CC1C[CH]CC(O)N1 + [H] (hydrogen atom)	4.291
N-H	C=CC1CCCC(O)[N]1 + [H] (hydrogen atom)	4.167
C-C	[CH]=C (vinyl radical) + OC1CCC[CH]N1	4.081
C-O	C=CC1CCC[CH]N1 + [OH] (hydroxyl radical)	4.057
C-H	C=CC1CCC[C](O)N1 + [H] (hydrogen atom)	4.033
C-H	C=C[C]1CCCC(O)N1 + [H] (hydrogen atom)	3.421

O=[N+]([O-])c1cc2ccc(Cl)cc2o1

bond	radicals formed	bond dissociation enthalpy (eV)
C-H	O=[N+]([O-])c1[c]c2ccc(Cl)cc2o1 + [H] (hydrogen atom)	5.305
C-H	O=[N+]([O-])c1cc2ccc(Cl)[c]c2o1 + [H] (hydrogen atom)	5.101
C-H	O=[N+]([O-])c1cc2c[c]c(Cl)cc2o1 + [H] (hydrogen atom)	4.998
C-H	O=[N+]([O-])c1cc2[c]cc(Cl)cc2o1 + [H] (hydrogen atom)	4.961
C-Cl	O=[N+]([O-])c1cc2cc[c]cc2o1 + [Cl] (chlorine atom)	4.177
C-N	O=[N+][O-] + Clc1ccc2c[c]oc2c1	3.218

BCc1ccc([N+](=O)[O-])cc1

bond	radicals formed	bond dissociation enthalpy (eV)
C-H	BCc1c[c]c([N+](=O)[O-])cc1 + [H] (hydrogen atom)	5.009
C-H	BCc1[c]cc([N+](=O)[O-])cc1 + [H] (hydrogen atom)	4.903
B-H	[BH]Cc1ccc([N+](=O)[O-])cc1 + [H] (hydrogen atom)	4.548
C-C	B[CH2] + O=[N+]([O-])c1cc[c]cc1	4.130
C-B	[BH2] + [CH2]c1ccc([N+](=O)[O-])cc1	3.937
C-H	B[CH]c1ccc([N+](=O)[O-])cc1 + [H] (hydrogen atom)	3.521
C-N	BCc1cc[c]cc1 + O=[N+][O-]	3.196

NCCNC(=O)c1ccccc1

bond	radicals formed	bond dissociation enthalpy (eV)
C-H	NCCNC(=O)c1cc[c]cc1 + [H] (hydrogen atom)	4.890
C-H	NCCNC(=O)c1c[c]ccc1 + [H] (hydrogen atom)	4.886
C-H	NCCNC(=O)c1[c]cccc1 + [H] (hydrogen atom)	4.816
N-H	NCC[N]C(=O)c1ccccc1 + [H] (hydrogen atom)	4.622
C-C	NCCN[C]=O + [c]1ccccc1 (phenyl radical)	4.383
N-H	[NH]CCNC(=O)c1ccccc1 + [H] (hydrogen atom)	4.338
C-N	[NH]CCN + O=[C]c1ccccc1	4.205
C-N	[CH2]CN + [NH]C(=O)c1ccccc1	4.197
C-H	N[CH]CNC(=O)c1ccccc1 + [H] (hydrogen atom)	4.065
C-H	NC[CH]NC(=O)c1ccccc1 + [H] (hydrogen atom)	3.981
C-N	[NH2] (amino radical) + [CH2]CNC(=O)c1ccccc1	3.825
C-C	[CH2]N + [CH2]NC(=O)c1ccccc1	3.370

C=COC(=O)CCOC

bond	radicals formed	bond dissociation enthalpy (eV)
C-H	[CH]=COC(=O)CCOC + [H] (hydrogen atom)	4.950
C-H	C=[C]OC(=O)CCOC + [H] (hydrogen atom)	4.894
C-O	[CH]=C (vinyl radical) + COCCC([O])=O	4.368
C-H	[CH2]OCCC(=O)OC=C + [H] (hydrogen atom)	4.191
C-H	C=COC(=O)C[CH]OC + [H] (hydrogen atom)	4.145
C-H	C=COC(=O)[CH]COC + [H] (hydrogen atom)	4.115
C-C	C=CO[C]=O + [CH2]COC	4.094
C-O	[CH2]CC(=O)OC=C + C[O] (methoxy radical)	3.717
C-O	C=COC(=O)CC[O] + [CH3] (methyl radical)	3.664
C-C	[CH2]C(=O)OC=C + [CH2]OC	3.592
C-O	C=C[O] + COCC[C]=O	3.322

OB(O)c1ccc(-c2ccc(C(F)(F)F)cc2)s1

bond	radicals formed	bond dissociation enthalpy (eV)
B-O	[OH] (hydroxyl radical) + O[B]c1ccc(-c2ccc(C(F)(F)F)cc2)s1	6.436
C-B	O[B]O + FC(F)(F)c1ccc(-c2cc[c]s2)cc1	5.467
C-C	OB(O)c1cc[c]s1 + FC(F)(F)c1cc[c]cc1	5.350
C-F	OB(O)c1ccc(-c2ccc([C](F)F)cc2)s1 + [F] (fluorine atom)	5.098
O-H	[O]B(O)c1ccc(-c2ccc(C(F)(F)F)cc2)s1 + [H] (hydrogen atom)	5.041
C-H	OB(O)c1c[c]c(-c2ccc(C(F)(F)F)cc2)s1 + [H] (hydrogen atom)	4.990
C-H	OB(O)c1ccc(-c2c[c]c(C(F)(F)F)cc2)s1 + [H] (hydrogen atom)	4.946
C-H	OB(O)c1[c]cc(-c2ccc(C(F)(F)F)cc2)s1 + [H] (hydrogen atom)	4.932
C-H	OB(O)c1ccc(-c2[c]cc(C(F)(F)F)cc2)s1 + [H] (hydrogen atom)	4.907
C-C	OB(O)c1ccc(-c2cc[c]cc2)s1 + F[C](F)F	4.804